**Geometry and vibrations, calculated (gas phase, Å, at the energy minimum)**

Cn1nnnc1NS(=O)(=O)c1snc2c1CC[C@@H]1C[C@@H](CN)[C@@H]1N2, C12H18N8O2S2

42
Cn1nnnc1NS(=O)(=O)c1snc2c1CC[C@@H]1C[C@@H](CN)[C@@H]1N2
C 1.157 1.464 -0.870
N -2.098 -2.790 1.221
C -0.118 -1.249 2.203
C 2.826 1.130 -2.215
N -3.873 -1.284 1.883
H 3.055 1.087 -3.279
N 1.628 1.401 0.508
C 1.653 0.261 -1.711
N -2.757 -0.762 0.099
C -4.415 -1.927 3.065
H 2.790 3.243 -4.210
H -4.217 -2.991 2.995
C 2.066 2.382 -1.716
C 1.949 -1.030 -0.981
O -0.053 -3.860 2.033
H 2.240 -1.796 -1.701
H 2.656 3.093 -1.132
H -5.481 -1.732 3.083
H 0.706 2.407 -3.379
H -0.163 -1.427 -0.812
N 0.645 1.037 2.593
N 2.134 3.861 -3.751
C -2.873 -1.641 1.070
C 1.307 3.119 -2.809
H 2.794 -0.889 -0.305
C 0.735 -1.518 -0.190
H 0.084 1.676 -0.920
H 2.683 4.558 -3.264
H 3.736 0.941 -1.648
O -1.568 -2.735 3.658
S -0.908 -2.785 2.398
H 0.855 -2.572 0.063
C 0.929 0.587 1.382
H 0.935 0.074 -2.512
H 0.604 3.817 -2.350
S -0.147 -0.100 3.463
H -3.937 -1.535 3.957
C 0.514 -0.756 1.088
N -3.725 0.155 0.335
H 1.748 2.317 0.918
H -1.706 -3.095 0.338
N -4.389 -0.137 1.404

Vibrational wavenumbers, cm⁻¹: 17, 25, 32, 56, 63, 88, 105, 118, 128, 137, 159, 168, 202, 209, 226, 240, 249, 260, 270, 292, 314, 331, 345, 351, 358, 392, 429, 457, 470, 502, 514, 559, 581, 585, 619, 654, 662, 675, 705, 724, 728, 748, 784, 801, 832, 834, 866, 874, 892, 894, 907, 920, 945, 984, 1004, 1005, 1037, 1044, 1061, 1067, 1078, 1098, 1120, 1126, 1136, 1162, 1163, 1194, 1203, 1224, 1234, 1241, 1254, 1269, 1272, 1278, 1287, 1308, 1321, 1332, 1345, 1351, 1359, 1371, 1382, 1394, 1404, 1407, 1436, 1458, 1471, 1484, 1492, 1494, 1496, 1499, 1503, 1507, 1545, 1590, 1596, 1665, 3008, 3010, 3031, 3040, 3045, 3056, 3060, 3080, 3082, 3084, 3092, 3117, 3172, 3186, 3499, 3547, 3554, 3585
Zero-point energy: 207.7 kcal/mol
Entropy at 298.15 K (vibrations below 60 cm^-1 counted as 60): 647.3 J/(mol K)
Rotational constants (GHz): 0.381, 0.132, 0.121

Cn1nnnc1NS(=O)(=O)c1snc2c1CC[C@@H]1C[C@@H](CN)[C@H]1N2, C12H18N8O2S2

42
Cn1nnnc1NS(=O)(=O)c1snc2c1CC[C@@H]1C[C@@H](CN)[C@H]1N2
C -1.762 -1.594 2.762
H -2.224 -1.570 -0.099
H -3.797 -1.245 0.124
N 0.005 -2.523 1.061
N 0.155 -2.371 -1.269
O 2.765 0.670 -3.336
H -2.355 0.584 2.720
H 1.712 3.055 -4.161
C 0.746 2.615 -4.387
C -0.321 -1.662 2.192
O 3.945 0.913 -1.154
C -2.892 -1.963 1.811
N 1.873 2.156 -1.553
C -0.391 -0.154 1.923
H 1.260 0.714 3.023
C 1.454 -0.845 -0.039
C 0.925 0.590 1.991
H -2.871 -3.051 1.654
H -0.846 0.008 0.947
H 0.810 1.585 1.556
H 0.896 1.683 -4.922
N -1.597 2.122 -1.831
S 2.754 0.781 -1.917
H -0.644 -3.267 0.863
N -2.891 -1.200 0.567
N -1.289 2.322 -3.070
H -1.898 -2.173 3.676
C 1.768 -0.526 -1.333
S 0.937 -1.527 -2.442
C -1.524 -0.073 2.966
H 0.365 -1.861 3.020
C 1.986 -0.225 1.224
H -1.158 0.145 3.969
N 0.054 2.368 -3.137
H 2.010 2.407 -0.581
C 0.521 2.166 -1.899
H -3.829 -1.749 2.327
C 0.510 -1.935 -0.073
H 2.320 -1.047 1.862
H 0.137 3.298 -4.969
H 2.868 0.371 1.000
N -0.486 2.009 -1.067

Vibrational wavenumbers, cm⁻¹: 18, 25, 35, 48, 70, 88, 124, 133, 138, 142, 160, 184, 203, 210, 235, 252, 258, 273, 280, 313, 319, 327, 348, 362, 393, 404, 427, 462, 464, 488, 505, 531, 567, 586, 608, 626, 665, 680, 705, 724, 728, 743, 767, 792, 815, 822, 831, 854, 881, 891, 894, 906, 960, 975, 983, 1004, 1030, 1039, 1060, 1062, 1088, 1122, 1125, 1136, 1154, 1163, 1170, 1183, 1201, 1210, 1223, 1240, 1246, 1268, 1275, 1284, 1287, 1309, 1321, 1340, 1349, 1350, 1354, 1366, 1376, 1393, 1416, 1428, 1436, 1458, 1462, 1484, 1491, 1492, 1504, 1505, 1507, 1511, 1543, 1594, 1604, 1670, 2955, 3015, 3034, 3041, 3058, 3066, 3073, 3080, 3082, 3101, 3115, 3132, 3172, 3186, 3506, 3543, 3591, 3597
Zero-point energy: 207.9 kcal/mol
Entropy at 298.15 K (vibrations below 60 cm^-1 counted as 60): 638.6 J/(mol K)
Rotational constants (GHz): 0.355, 0.175, 0.157

Cn1nnnc1NS(=O)(=O)c1snc2c1CC[C@@H]1C[C@H](CN)[C@@H]1N2, C12H18N8O2S2

42
Cn1nnnc1NS(=O)(=O)c1snc2c1CC[C@@H]1C[C@H](CN)[C@@H]1N2
H 1.200 3.726 -1.027
H 1.627 -3.251 0.787
H -0.400 -5.875 -2.805
N -0.383 5.786 -0.454
H 2.228 1.767 0.478
C -0.560 -5.356 -1.868
N 0.144 -4.090 -1.949
C 0.753 -3.357 -1.009
N -2.550 -0.221 -0.201
H -1.618 -5.186 -1.698
H -1.563 4.196 0.148
H -1.182 6.398 -0.540
N 1.285 -2.287 -1.559
C 1.230 1.927 0.891
C -1.157 -1.951 0.812
C 0.974 0.950 2.016
C 0.222 1.959 -0.286
C -0.786 4.388 -0.593
H 1.803 0.985 2.724
C 0.402 3.496 -0.318
N 0.988 -2.381 -2.877
H 1.591 -0.677 0.743
H 1.825 4.069 1.345
O -0.032 -3.479 2.618
C 0.974 3.434 1.112
H 0.955 -1.192 2.305
H -0.152 -5.922 -1.037
O -1.485 -4.463 0.853
N -1.122 1.588 0.149
C 0.817 -0.477 1.492
C -1.397 0.236 0.258
N 0.835 -3.698 0.340
N 0.296 -3.444 -3.120
H 0.260 6.039 -1.193
H -1.848 2.029 -0.399
H 0.509 1.413 -1.189
S -2.681 -1.831 0.057
S -0.531 -3.501 1.288
H 0.189 3.596 1.851
C -0.529 -0.730 0.873
H -1.204 4.148 -1.581
H 0.075 1.240 2.563

Vibrational wavenumbers, cm⁻¹: 16, 27, 31, 52, 74, 84, 100, 111, 127, 140, 143, 160, 208, 220, 231, 238, 239, 254, 271, 291, 320, 336, 351, 359, 384, 410, 424, 456, 477, 494, 513, 560, 578, 586, 598, 649, 664, 690, 706, 724, 729, 748, 768, 795, 831, 832, 850, 876, 893, 906, 927, 939, 944, 976, 993, 1005, 1032, 1047, 1061, 1067, 1095, 1103, 1127, 1129, 1141, 1163, 1177, 1197, 1205, 1226, 1237, 1242, 1250, 1268, 1275, 1279, 1286, 1305, 1322, 1334, 1342, 1351, 1359, 1370, 1372, 1387, 1409, 1436, 1441, 1458, 1477, 1489, 1492, 1494, 1498, 1503, 1507, 1525, 1545, 1590, 1596, 1661, 2959, 3010, 3021, 3044, 3045, 3052, 3066, 3072, 3081, 3087, 3091, 3136, 3171, 3186, 3506, 3546, 3553, 3594
Zero-point energy: 207.9 kcal/mol
Entropy at 298.15 K (vibrations below 60 cm^-1 counted as 60): 646.9 J/(mol K)
Rotational constants (GHz): 0.400, 0.129, 0.122

Cn1nnnc1NS(=O)(=O)c1snc2c1CC[C@@H]1C[C@H](CN)[C@H]1N2, C12H18N8O2S2

42
Cn1nnnc1NS(=O)(=O)c1snc2c1CC[C@@H]1C[C@H](CN)[C@H]1N2
C -1.037 -1.260 1.016
C 0.964 -1.040 -0.536
H 0.710 -2.574 0.927
C -1.637 -0.199 0.117
H -0.662 -0.798 1.930
N 1.462 0.413 -2.312
H -3.147 -0.838 -3.822
N -3.681 0.012 -3.688
H -4.453 -0.031 -4.340
S 2.876 0.351 -1.488
H -3.773 -0.609 0.380
H -4.645 -0.841 -1.966
H -2.620 1.406 -1.632
H 5.063 1.984 1.612
C -3.010 0.414 -1.400
O 3.143 -2.531 1.375
C 0.547 -0.340 -1.726
C -3.120 0.231 0.134
H -3.394 1.094 0.734
H 4.764 1.070 3.096
S 3.259 -1.149 1.065
H -2.252 -1.600 -1.409
O 4.519 -0.517 0.869
C 2.275 -0.718 -0.299
N 2.533 -0.374 2.360
C 0.095 -1.977 0.257
N 1.168 2.804 1.957
C 2.210 0.975 2.209
H 1.739 -0.914 2.684
H -0.866 0.200 -3.027
H -0.353 -2.676 -0.454
H 4.749 2.856 3.138
C -4.169 0.086 -2.309
N 2.408 3.126 2.123
H -1.018 0.700 0.153
N -0.714 -0.444 -2.265
H -1.788 -2.000 1.300
N 1.007 1.460 1.995
C 4.518 1.975 2.550
C -1.840 -0.585 -1.354
N 3.090 1.980 2.299
H -4.919 0.875 -2.254

Vibrational wavenumbers, cm⁻¹: 21, 32, 35, 54, 72, 78, 87, 121, 131, 139, 152, 168, 195, 210, 234, 246, 254, 278, 300, 320, 323, 331, 348, 358, 386, 396, 410, 453, 462, 498, 509, 549, 561, 577, 591, 614, 641, 666, 705, 714, 725, 728, 760, 802, 827, 832, 857, 877, 890, 894, 899, 932, 967, 982, 1006, 1014, 1038, 1048, 1063, 1068, 1100, 1124, 1126, 1134, 1155, 1163, 1169, 1193, 1206, 1217, 1226, 1241, 1242, 1266, 1268, 1279, 1287, 1302, 1321, 1326, 1348, 1351, 1355, 1360, 1368, 1395, 1416, 1436, 1440, 1458, 1466, 1489, 1492, 1500, 1505, 1506, 1508, 1514, 1543, 1595, 1602, 1663, 2976, 2986, 3037, 3043, 3048, 3057, 3066, 3081, 3083, 3088, 3111, 3134, 3174, 3186, 3499, 3544, 3575, 3588
Zero-point energy: 207.8 kcal/mol
Entropy at 298.15 K (vibrations below 60 cm^-1 counted as 60): 646.1 J/(mol K)
Rotational constants (GHz): 0.387, 0.144, 0.133

CCc1nc(OC(F)(F)F)ccc1CO, C9H10F3NO2

25
CCc1nc(OC(F)(F)F)ccc1CO
C 0.031 -0.452 -0.022
H 1.175 -0.614 -2.495
C 1.487 -1.231 1.902
C 0.319 -1.687 -0.824
H 2.013 -0.755 2.733
H 1.630 -2.320 -2.430
C 0.296 0.984 1.873
F -1.468 2.137 -2.737
C -2.388 2.274 -1.793
H 0.721 1.195 2.847
F -3.120 3.339 -2.083
H 0.049 -2.088 2.892
F -3.178 1.211 -1.817
C -1.028 1.564 0.018
O 0.782 -2.383 2.348
C 0.597 -0.219 1.235
H -0.795 2.852 1.724
C 1.443 -1.432 -1.828
O -1.852 2.505 -0.566
H 2.370 -1.165 -1.320
C -0.534 1.910 1.269
N -0.772 0.446 -0.617
H -0.591 -1.955 -1.357
H 2.238 -1.604 1.208
H 0.574 -2.512 -0.161

Vibrational wavenumbers, cm⁻¹: 26, 50, 65, 90, 95, 122, 140, 215, 228, 260, 292, 315, 320, 341, 414, 450, 459, 485, 540, 581, 624, 632, 674, 712, 740, 776, 805, 827, 852, 904, 967, 974, 987, 1018, 1055, 1076, 1094, 1146, 1186, 1212, 1243, 1249, 1266, 1274, 1278, 1305, 1324, 1358, 1372, 1408, 1425, 1458, 1499, 1501, 1505, 1519, 1526, 1638, 1644, 3028, 3038, 3073, 3106, 3108, 3124, 3135, 3179, 3228, 3836
Zero-point energy: 117.8 kcal/mol
Entropy at 298.15 K (vibrations below 60 cm^-1 counted as 60): 500.1 J/(mol K)
Rotational constants (GHz): 1.171, 0.339, 0.291